Distorted molecules: calculated positions (Å), displacements from the relaxed shape (Å), forces (eV/Å, ±0.009) and work on the way back, half of force times distance (eV); atoms in the order of the SMILES, hydrogens last

**NC/C=C/C=C\C=C\O**

atom x y z dx dy dz Fx Fy Fz work
N1 0.366 -3.643 1.687 0.015 -0.060 -0.026 -0.166 1.906 2.533 0.091
C2 0.212 -3.047 0.377 -0.012 -0.049 0.002 1.094 2.977 0.543 0.079
C3 -0.698 -1.828 0.282 0.013 0.004 -0.008 1.986 1.965 -0.598 -0.019
C4 -0.301 -0.505 -0.023 0.028 0.078 -0.003 1.547 -4.333 -0.142 0.147
C5 -1.236 0.535 -0.105 0.000 -0.010 -0.036 1.400 3.486 -0.801 0.003
C6 -0.933 1.857 -0.447 -0.029 0.041 -0.067 2.266 -4.441 0.652 0.146
C7 0.409 2.335 -0.762 -0.007 0.031 -0.045 -1.361 -4.488 1.083 0.089
C8 0.572 3.569 -0.990 -0.059 -0.026 0.013 5.160 2.668 -1.600 0.197
O9 1.805 4.173 -1.344 -0.017 0.015 -0.016 0.518 -2.266 0.580 0.026
H10 0.618 -2.825 2.362 0.039 0.028 -0.015 -0.443 -1.979 -1.420 0.026
H11 -0.555 -3.947 2.056 -0.018 0.019 0.046 0.751 0.177 -0.495 0.016
H12 -0.062 -3.790 -0.268 0.041 0.004 0.028 -1.115 -1.909 -1.769 0.051
H13 1.193 -2.713 -0.001 -0.023 -0.022 -0.043 -0.090 -0.213 0.384 0.005
H14 -1.713 -2.004 0.493 0.041 0.016 -0.038 -1.338 -0.084 0.331 0.034
H15 0.792 -0.399 -0.339 0.076 0.014 -0.087 -1.635 0.147 0.612 0.088
H16 -2.217 0.318 0.169 0.056 -0.017 0.006 -1.534 -0.346 0.320 0.039
H17 -1.686 2.524 -0.409 0.008 -0.035 -0.030 -2.381 2.267 -0.035 0.049
H18 1.235 1.637 -0.756 -0.016 0.023 -0.016 -0.013 0.013 -0.077 -0.001
H19 -0.171 4.235 -0.997 -0.007 -0.094 0.000 -2.591 2.601 -0.029 0.113
H20 2.536 3.452 -1.309 0.035 -0.027 0.011 -2.055 1.850 -0.074 0.061

Sum of the work: 1.241 eV. Energy above the relaxed shape: 1.234 eV

**COC(CN)(CCC#N)OC**

atom x y z dx dy dz Fx Fy Fz work
C1 -0.175 2.520 0.001 -0.091 0.116 -0.086 5.551 -4.106 21.191 1.402
O2 0.581 1.081 0.177 0.104 -0.030 -0.067 -1.738 2.176 0.633 0.144
C3 -0.234 0.066 -0.275 0.043 0.013 0.038 -0.530 -1.341 -0.927 0.038
C4 -1.655 -0.071 0.289 0.018 -0.032 -0.015 2.386 2.614 5.139 0.059
N5 -1.622 -0.093 1.933 -0.006 -0.018 0.173 4.632 -0.577 -5.261 0.464
C6 0.679 -1.267 -0.114 0.099 -0.070 0.024 -4.456 2.557 -3.505 0.352
C7 0.907 -1.617 1.210 -0.120 -0.136 -0.088 12.593 4.108 1.584 1.105
C8 2.048 -2.592 1.316 0.129 0.048 -0.016 -14.135 18.443 0.950 0.477
N9 2.573 -3.473 1.237 -0.047 0.087 -0.098 12.665 -19.345 -1.431 1.069
O10 -0.601 0.403 -1.627 -0.047 0.122 0.049 1.400 -1.152 -0.772 0.122
C11 0.517 0.434 -2.523 -0.051 0.015 0.009 0.354 0.024 -0.946 0.013
H12 0.656 3.083 0.551 -0.008 -0.019 0.102 -1.775 -0.122 -1.381 0.062
H13 -0.329 2.554 -0.815 -0.021 -0.062 0.143 -3.161 1.722 -18.788 1.364
H14 -1.091 2.362 0.620 -0.094 -0.163 -0.053 0.809 0.780 -0.518 0.088
H15 -2.282 0.749 0.084 -0.025 -0.043 0.188 -0.242 1.438 -0.799 0.103
H16 -2.259 -0.836 0.117 -0.126 0.121 0.174 -1.525 -4.056 -1.706 0.298
H17 -2.520 -0.327 2.135 0.030 -0.218 -0.008 -2.845 0.765 1.709 0.133
H18 -1.028 0.722 2.004 0.150 -0.044 -0.109 -1.269 0.336 1.721 0.196
H19 0.069 -2.080 -0.440 0.046 -0.034 0.095 -0.498 -0.517 -1.378 0.068
H20 1.431 -1.038 -0.813 -0.042 0.039 -0.062 1.581 -0.455 -0.097 0.039
H21 1.656 -0.659 1.775 0.095 -0.039 0.079 -2.744 -1.969 -1.265 0.142
H22 0.226 -1.819 1.824 0.053 -0.155 -0.118 -5.808 -1.594 4.570 0.300
H23 0.176 0.832 -3.513 -0.039 -0.115 -0.099 0.374 0.362 1.252 0.090
H24 1.444 0.840 -2.089 0.085 -0.161 -0.031 -0.780 1.234 -0.084 0.131
H25 0.975 -0.499 -2.815 0.010 0.050 0.021 -0.838 -1.325 0.110 0.036

Sum of the work: 8.294 eV. Energy above the relaxed shape: 8.068 eV

**CC(C)(C)c1cccnc1O[N+](=O)[O-]**

atom x y z dx dy dz Fx Fy Fz work
C1 -1.885 -0.746 -0.851 -0.012 -0.013 0.007 0.039 1.058 0.587 0.005
C2 -0.329 -0.723 -0.829 0.010 0.006 0.011 -0.699 -1.019 0.002 0.007
C3 0.139 -2.193 -1.090 0.007 -0.027 -0.024 -0.914 1.044 2.082 0.042
C4 0.172 0.120 -1.989 -0.025 -0.002 0.009 1.297 0.227 -0.378 0.018
C5 0.148 -0.220 0.538 -0.016 -0.026 0.041 -0.600 1.107 -1.737 0.045
C6 0.921 -0.972 1.384 0.001 -0.005 0.002 0.213 -2.071 -0.566 -0.005
C7 1.357 -0.470 2.552 -0.003 -0.025 -0.038 0.792 2.375 2.964 0.087
C8 1.032 0.894 2.906 0.007 0.033 -0.006 0.067 -2.402 -1.365 0.035
N9 0.326 1.635 2.076 0.035 0.011 -0.028 -0.397 0.498 0.298 0.008
C10 -0.101 1.093 0.952 -0.003 -0.008 -0.009 0.449 -0.193 0.059 0.000
O11 -0.911 1.908 0.183 0.006 -0.025 -0.014 -0.653 0.287 -0.421 0.003
N12 -0.262 3.129 -0.303 -0.028 0.015 -0.027 2.657 -1.271 1.675 0.069
O13 -1.017 3.957 -0.653 -0.018 0.024 0.032 -0.475 0.417 -0.534 -0.001
O14 0.960 3.100 -0.195 -0.002 -0.005 0.043 -1.665 0.511 -0.732 0.015
H15 -2.281 0.318 -0.724 0.000 0.049 0.020 0.360 -1.591 -0.167 0.041
H16 -2.268 -1.398 -0.033 -0.004 -0.038 0.023 0.136 0.488 -0.607 0.017
H17 -2.193 -1.136 -1.822 0.031 0.003 -0.014 -0.199 0.018 0.130 0.004
H18 -0.246 -2.490 -2.027 -0.001 0.022 0.001 -0.398 -0.508 -0.946 0.006
H19 -0.252 -2.836 -0.269 -0.005 0.006 0.030 0.182 0.185 -0.736 0.011
H20 1.200 -2.258 -1.084 -0.020 -0.021 0.006 0.959 -0.113 -0.137 0.009
H21 1.281 0.197 -1.975 -0.004 0.021 -0.006 -0.579 -0.080 0.076 0.000
H22 -0.080 -0.309 -2.965 0.018 0.024 -0.021 -0.154 -0.188 0.287 0.007
H23 -0.201 1.131 -2.003 -0.001 -0.002 -0.022 -0.236 0.238 0.165 0.002
H24 1.170 -2.015 1.134 -0.004 -0.032 0.011 -0.138 0.694 0.054 0.011
H25 1.979 -1.013 3.274 0.030 0.029 0.004 -0.361 -0.026 -0.529 0.007
H26 1.304 1.310 3.846 -0.039 -0.003 0.005 0.317 0.314 0.475 0.005

Sum of the work: 0.448 eV. Energy above the relaxed shape: 0.456 eV

**COc1ccc([C@@H]2CC[C@@H](C#N)C2=O)cc1**

atom x y z dx dy dz Fx Fy Fz work
C1 4.543 -0.872 -2.296 -0.006 0.034 0.004 0.607 -2.588 -0.724 0.047
O2 3.223 -1.349 -2.428 0.003 0.019 0.013 -0.480 -0.108 0.114 0.001
C3 2.287 -0.850 -1.562 -0.008 -0.005 0.034 1.086 -0.019 -0.696 0.016
C4 0.982 -1.292 -1.775 -0.004 0.011 -0.004 1.055 -0.217 -0.078 0.003
C5 0.027 -0.795 -0.946 0.052 0.036 0.011 -3.478 -1.327 -0.560 0.117
C6 0.260 0.122 0.054 0.027 0.017 0.004 -0.385 -0.093 0.709 0.005
C7 -0.854 0.580 0.967 0.015 -0.010 0.024 0.591 0.817 -0.611 0.007
C8 -1.470 -0.441 1.909 0.029 0.007 0.031 -1.969 0.367 -2.143 0.060
C9 -2.830 0.173 2.273 0.013 0.003 0.002 -0.550 -0.229 0.358 0.004
C10 -3.349 0.760 0.966 0.004 0.008 0.018 0.068 0.064 -0.369 0.003
C11 -4.338 1.842 1.099 -0.016 0.014 0.023 2.161 -2.325 -0.371 0.038
N12 -5.102 2.676 1.196 -0.019 -0.012 -0.022 -1.702 1.884 0.275 -0.002
C13 -2.030 1.202 0.202 0.039 0.023 0.003 -1.456 -1.221 1.160 0.041
O14 -2.069 1.831 -0.801 -0.023 -0.009 -0.001 0.603 0.599 -0.782 0.009
C15 1.556 0.523 0.230 0.021 -0.031 0.024 0.753 1.221 0.790 0.002
C16 2.602 0.069 -0.573 0.030 -0.020 0.031 -1.214 -0.260 -0.189 0.019
H17 4.952 -1.109 -1.320 0.008 0.029 -0.011 0.087 -0.018 0.228 0.001
H18 4.594 0.149 -2.475 -0.019 -0.020 -0.001 0.141 1.967 -0.343 0.021
H19 5.139 -1.429 -3.075 0.010 -0.001 -0.023 -0.634 0.687 0.853 0.013
H20 0.821 -2.032 -2.549 0.032 -0.011 0.003 -0.216 0.182 0.117 0.004
H21 -1.045 -1.183 -1.093 -0.010 0.007 0.024 1.602 0.668 0.200 0.003
H22 -0.495 1.424 1.567 -0.003 0.006 0.011 0.152 -0.014 0.050 0.000
H23 -0.896 -0.668 2.729 -0.028 0.000 -0.006 1.409 -0.425 1.842 0.025
H24 -1.644 -1.352 1.337 0.013 0.029 0.004 0.029 -0.201 0.062 0.003
H25 -2.716 0.975 2.991 -0.023 -0.003 0.002 0.194 0.218 0.206 0.002
H26 -3.560 -0.524 2.712 -0.022 0.020 0.007 0.427 0.067 -0.176 0.005
H27 -3.805 -0.052 0.361 -0.008 -0.009 0.020 0.270 0.459 0.144 0.002
H28 1.749 1.277 1.003 -0.010 -0.009 0.031 0.128 -0.345 -0.297 0.004
H29 3.574 0.474 -0.480 0.002 0.009 -0.029 0.720 0.192 0.231 0.002

Sum of the work: 0.454 eV. Energy above the relaxed shape: 0.456 eV

**O=C(O)CBc1ccco1**

atom x y z dx dy dz Fx Fy Fz work
O1 -1.432 0.697 -3.396 -0.065 -0.006 -0.046 4.638 0.995 3.948 0.245
C2 -0.263 0.813 -2.756 0.012 0.100 0.086 -6.290 -3.432 -12.984 0.768
O3 0.803 0.574 -3.612 -0.046 0.107 -0.058 0.530 -0.020 0.029 0.014
C4 0.054 0.930 -1.488 0.040 -0.011 -0.090 -0.930 0.721 8.207 0.392
B5 0.242 -0.416 -0.549 0.033 -0.019 0.042 0.371 2.296 -8.446 0.193
C6 0.059 -0.407 0.763 0.012 0.024 -0.152 -0.603 -2.552 14.436 1.131
C7 0.314 -1.515 1.818 0.098 -0.074 -0.014 -3.121 10.962 1.359 0.568
C8 0.005 -0.879 3.140 0.068 0.031 0.024 0.622 -1.351 -0.600 0.007
C9 -0.333 0.438 2.976 0.055 0.042 0.072 -0.190 -1.012 -0.828 0.056
O10 -0.336 0.679 1.703 -0.006 -0.031 0.104 0.265 1.938 -4.182 0.248
H11 0.566 0.270 -4.541 0.008 -0.019 -0.085 -0.514 0.840 2.117 0.100
H12 0.881 1.554 -1.423 -0.084 0.077 -0.120 2.049 0.909 0.424 0.077
H13 -0.737 1.501 -0.928 0.030 -0.060 0.036 0.442 -0.465 -0.690 -0.008
H14 0.441 -1.382 -1.116 -0.084 0.026 0.017 0.437 -1.286 -0.368 0.038
H15 0.438 -2.454 1.761 -0.073 -0.007 0.172 1.300 -6.616 -1.061 0.116
H16 -0.053 -1.250 4.159 -0.021 0.163 0.093 0.435 -0.782 -0.470 0.090
H17 -0.682 1.258 3.661 -0.010 0.067 0.091 0.561 -1.144 -0.892 0.082

Sum of the work: 4.116 eV. Energy above the relaxed shape: 4.141 eV